Geometry, computed (gas phase, Å, at the energy minimum):

20
C6H10BNO2
B -1.744 2.734 -1.334
H -1.780 2.348 -3.237
H -0.667 -1.547 1.292
H 1.510 1.991 -0.691
O -2.482 3.058 -0.234
O -2.392 2.510 -2.519
C 1.016 -2.689 0.628
N -0.305 2.714 -1.257
C 0.426 1.849 -0.685
C 0.819 -0.218 0.565
H 0.718 -2.879 -0.397
H -1.106 0.469 0.045
H 1.884 -0.014 0.501
H 2.197 -3.338 2.245
C -0.036 0.641 -0.001
C 0.422 -1.473 1.279
H 0.762 -1.427 2.316
H -3.412 3.145 -0.453
H 2.288 -4.367 0.712
C 1.880 -3.508 1.224

Structure: C=CC/C=C/C=N\B(O)O

20
C6H10BNO2
C 1.384 1.416 0.036
H 1.816 2.093 0.776
H 4.452 1.105 -1.602
C -1.458 0.183 -0.187
H -3.017 -2.615 -1.293
C 0.859 0.197 0.737
H 1.579 -0.306 1.373
H 0.583 1.955 -0.468
N -2.603 -0.354 -0.311
C -0.366 -0.341 0.636
C 2.448 1.040 -0.957
H -0.591 -1.237 1.202
O -3.481 -1.508 1.636
B -3.097 -1.546 0.329
H 4.068 2.035 -0.051
O -3.270 -2.709 -0.374
C 3.723 1.411 -0.866
H 2.130 0.410 -1.781
H -3.893 -2.333 1.901
H -1.263 1.103 -0.737

Structure: C=CC/C=C\C=N/B(O)O

20
C6H10BNO2
H -0.042 -1.682 1.850
C 0.925 -0.976 0.065
H -2.433 0.950 -0.673
H -2.730 3.452 1.069
H -3.962 2.755 -0.118
H -0.593 2.387 1.331
B 2.477 -2.152 -1.262
C -2.143 1.706 0.048
O 2.725 -3.365 -1.834
H -0.020 1.561 -0.111
C 0.020 -0.822 1.196
C -0.783 1.542 0.666
N 1.575 -2.061 -0.120
O 3.097 -1.044 -1.760
H 2.255 -4.059 -1.369
C -0.713 0.271 1.461
H 3.670 -1.262 -2.497
H -1.361 0.244 2.330
H 1.026 -0.131 -0.622
C -2.990 2.688 0.349

Structure: C=CC/C=C\C=N\B(O)O

41
C14H20N2O4S
C 0.138 0.126 -1.802
H 0.007 -4.478 2.855
H -0.811 -0.076 -2.306
H 1.177 -0.404 -3.639
S 1.116 1.915 0.053
O 1.327 4.213 1.430
C -1.887 -3.503 2.525
H 0.881 -3.844 0.650
N -0.595 5.260 1.109
H 2.206 0.278 -2.385
H -2.033 -1.317 2.384
O -1.744 -0.721 0.083
O 2.403 2.146 -0.528
H 0.365 3.466 -2.117
H -2.283 -3.794 3.497
H 0.562 1.764 -4.385
O 0.990 1.032 1.173
C -1.286 -2.095 2.524
H 0.455 -1.957 -1.442
C 0.038 2.467 -2.395
H -0.774 -1.909 3.468
C 0.552 5.292 1.689
H 1.395 -0.936 -0.383
C 0.419 -1.031 -0.860
H -2.703 -3.559 1.801
C -0.730 -4.378 2.055
C -0.088 1.526 -1.190
H 0.714 -1.738 1.728
C -0.642 -1.213 0.209
C -0.258 -2.088 1.378
H -0.755 -3.718 0.013
C 0.999 1.777 -3.388
H -1.033 -5.379 1.750
C 0.520 3.499 0.618
H 1.941 2.316 -3.452
H 0.950 6.055 2.332
H -0.958 2.573 -2.823
C 1.225 0.351 -2.855
H -1.042 1.593 -0.669
N -0.619 4.054 0.390
C -0.140 -3.566 0.904

Structure: O=C(C[C@@H]1CCC[C@@H]1S(=O)(=O)c1nnco1)C1CCCC1

24
C9H12O3
H 1.407 -1.611 0.853
C -4.160 -1.606 -0.487
H 1.491 2.932 0.333
C -0.631 -1.701 0.398
H 2.824 0.266 -0.358
C 0.732 0.312 0.039
H -2.144 -0.180 0.450
O -2.924 -2.057 0.024
C 0.557 -1.068 0.464
H 1.925 2.423 -1.275
H -4.881 -2.403 -0.336
H -1.787 -0.786 -1.159
C 2.125 0.882 0.211
H 2.417 0.777 1.258
C -1.908 -1.085 -0.114
H -4.493 -0.709 0.040
C 4.671 3.304 0.134
H 5.649 3.688 0.281
C 2.212 2.338 -0.228
C 3.555 2.880 -0.036
H -4.080 -1.383 -1.553
H -1.655 -3.234 0.684
O -0.172 0.994 -0.429
O -0.730 -2.972 0.805

Structure: C#CCCC(=O)/C=C(/O)COC

24
C9H12O3
H 2.909 -0.532 2.385
C -2.515 1.347 -0.674
O 1.260 1.292 1.338
O -0.954 2.405 0.710
H -0.062 2.274 1.124
H -0.596 -0.609 -0.635
H 2.056 -1.055 -0.509
O -2.732 0.168 -1.398
C 0.929 0.310 0.659
C -1.191 1.300 0.016
H -3.292 1.497 0.085
C 1.845 -0.882 0.548
H 5.304 -3.720 0.972
H 1.301 -1.765 0.892
H 3.666 0.179 0.984
C -3.981 0.193 -2.052
C 3.139 -0.708 1.334
C -0.329 0.256 -0.050
C 4.690 -2.861 1.078
H -2.529 2.226 -1.331
C 4.002 -1.880 1.205
H -4.038 1.026 -2.758
H -4.080 -0.743 -2.592
H -4.800 0.284 -1.332

Structure: C#CCCC(=O)/C=C(\O)COC